## Tautomeric equilibria (calculated, isolated molecules, 298.15 K, ±0.4 kcal/mol)

tautomer A	tautomer B	ΔH (A to B) (kcal/mol)	ΔG (A to B) (kcal/mol)
COC(O)=C(C)CCN	COC(=O)C(C)CCN	-27.2	-26.6
OC(Br)=CC1CCC1	O=C(Br)CC1CCC1	-19.5	-19.0
CC(C)COC(O)C=O	CC(C)COC(=O)CO	-18.6	-18.6